Calculated isomers (isolated molecules, 298.15 K, from a machine-learned potential, ±1.1 kJ/mol)

**C11H19BrClN5OS3**

| isomer | relative enthalpy (kJ/mol) |
| --- | --- |
| C[C@@H](C#N)O[C@@H]1NCC[C@H]1N(CS)[C@]1(NN)[C@@H](Cl)SS[C@@H]1Br | 16 |
| C[C@@H](C#N)O[C@@H]1NCC[C@@H]1N(CS)[C@@]1(NN)[C@H](Cl)SS[C@H]1Br | 0 |
| C[C@@H](C#N)O[C@@H]1NCC[C@H]1N(CS)[C@@]1(NN)[C@H](Cl)SS[C@H]1Br | 15 |
| C[C@@H](C#N)O[C@@H]1NCC[C@H]1N(CS)[C@@]1(NN)[C@@H](Cl)SS[C@@H]1Br | 3 |

**C8H10O2**

| isomer | relative enthalpy (kJ/mol) |
| --- | --- |
| CC(=O)[C@@H]1C=C([C@@H]2CO2)C1 | 0 |
| CC(=O)[C@@H]1C=C([C@H]2CO2)C1 | 2 |